Electron affinities of radicals (computed, gas phase, 298.15 K, machine-learned potential, ±3 kJ/mol)

radical: anion | electron affinity (kJ/mol)
- N#C[CH]N1CC1: N#C[CH-]N1CC1 | 117
- [CH2]C(=O)OCC(CCCc1ccccc1)C(C)C: [CH2-]C(=O)OCC(CCCc1ccccc1)C(C)C | 186
- CC(C)[C]1CC(S)OC1=O: CC(C)[C-]1CC(S)OC1=O | 187
- CC(=O)Nc1cccc(NC(=O)[CH]C(C)C)c1: CC(=O)Nc1cccc(NC(=O)[CH-]C(C)C)c1 | 191
- [CH2]C(=O)Nc1cccc(NC(=O)CC(C)C)c1: [CH2-]C(=O)Nc1cccc(NC(=O)CC(C)C)c1 | 201
- CC(C)C1CC([S])OC1=O: CC(C)C1CC([S-])OC1=O | 270
- CC(=O)[N]c1cccc(NC(=O)CC(C)C)c1: CC(=O)[N-]c1cccc(NC(=O)CC(C)C)c1 | 277
- CC(=O)Nc1cccc([N]C(=O)CC(C)C)c1: CC(=O)Nc1cccc([N-]C(=O)CC(C)C)c1 | 292